Calculated enthalpies of isomers (gas phase, 298.15 K, from a machine-learned potential, ±0.012 eV)

C6H12OS:

isomer	relative enthalpy (eV)
CC(=O)CCCCS	0.000
CSCCCC(C)=O	0.008
CSCCCCC=O	0.366
C=C(C)CC[S@@](C)=O	1.218
CSCCC[C@@H]1CO1	1.355
C[S@@](=O)CCC1CC1	1.592

C8H13N:

isomer	relative enthalpy (eV)
C=CC(=C)/C=C/N(C)C	0.000
C=CC(=C)/C=C\N(C)C	0.180